Geometry and vibrations (computed, isolated molecules, Å, at the energy minimum)

C[C@H]1CC[C@H]2CCOC[C@H]2C1, C10H18O:

Vibrational wavenumbers, cm⁻¹: 72, 137, 168, 202, 237, 252, 298, 330, 368, 379, 430, 453, 498, 548, 608, 656, 781, 818, 840, 865, 896, 920, 947, 964, 994, 998, 1012, 1036, 1053, 1059, 1096, 1119, 1126, 1147, 1172, 1197, 1205, 1235, 1260, 1266, 1284, 1295, 1317, 1333, 1338, 1344, 1363, 1376, 1388, 1389, 1394, 1406, 1413, 1416, 1423, 1483, 1490, 1499, 1503, 1505, 1506, 1509, 1521, 2969, 2994, 2997, 3001, 3012, 3015, 3022, 3025, 3039, 3044, 3050, 3061, 3067, 3079, 3098, 3103, 3106, 3107
Zero-point energy: 168.6 kcal/mol
Entropy at 298.15 K (vibrations below 60 cm^-1 counted as 60): 407.0 J/(mol K)
Rotational constants (GHz): 2.139, 0.769, 0.653

29
C[C@H]1CC[C@H]2CCOC[C@H]2C1
H 0.8101 -2.3121 -2.6298
H 2.3324 1.8469 1.5874
C -0.0686 -2.3636 -0.0304
H 1.7044 1.3115 3.1462
H -0.3270 -3.1364 0.6907
C 1.4502 1.8464 2.2308
C -0.0811 1.9390 0.2348
H -0.5957 1.2133 2.1767
H -0.3097 2.9829 0.4601
H 1.0243 -2.3632 -0.1441
H 0.8474 -0.8168 2.0755
H -2.1391 1.3720 0.1931
H 1.4902 -0.2679 0.5423
H -0.3675 0.1585 -2.8139
C 0.5912 -0.2586 1.1701
H -1.5156 1.8242 -1.3820
C -0.1739 -1.9408 -2.3225
H 1.2271 2.8808 2.4924
C -1.0491 -0.1899 -0.7843
C -1.2680 1.2870 -0.4637
C 0.2783 1.1925 1.5149
H -1.3790 -1.0942 1.1303
H -0.8711 -2.0990 -3.1431
H 0.7936 1.9444 -0.4244
C -0.1000 -0.4510 -1.9495
H 0.9200 -0.1772 -1.6731
C -0.5419 -0.9749 0.4364
O -0.6663 -2.7388 -1.2550
H -2.0155 -0.6149 -1.0656

C[C@H]1CC[C@H]2CCOC[C@@H]2C1, C10H18O:

Vibrational wavenumbers, cm⁻¹: 66, 121, 177, 206, 236, 253, 323, 344, 361, 377, 407, 443, 471, 531, 556, 653, 759, 820, 845, 880, 897, 924, 944, 958, 981, 1005, 1029, 1040, 1078, 1092, 1118, 1133, 1147, 1154, 1173, 1193, 1204, 1220, 1261, 1268, 1298, 1309, 1315, 1325, 1338, 1348, 1359, 1370, 1382, 1386, 1398, 1406, 1409, 1414, 1423, 1480, 1489, 1492, 1499, 1505, 1505, 1509, 1511, 2960, 2974, 2986, 3007, 3012, 3017, 3021, 3024, 3025, 3031, 3058, 3062, 3074, 3080, 3091, 3098, 3106, 3106
Zero-point energy: 168.5 kcal/mol
Entropy at 298.15 K (vibrations below 60 cm^-1 counted as 60): 408.9 J/(mol K)
Rotational constants (GHz): 2.266, 0.735, 0.594

29
C[C@H]1CC[C@H]2CCOC[C@@H]2C1
C -0.3489 0.2931 -0.7933
H 0.3494 0.7753 2.0756
C -1.6469 1.1044 2.7512
H 1.2261 -1.7909 1.3999
H 0.0496 -2.4832 0.3040
H -1.4520 0.7187 3.7520
C 1.4365 -1.2952 -1.5234
C 0.3704 -1.5471 0.7670
H 2.3463 -1.8228 -1.2261
C -0.6649 0.5370 1.7389
H 2.5181 0.3920 -2.3218
C -0.8795 1.1645 0.3537
H -1.5891 2.1928 2.7900
H -1.1415 -0.3779 -1.1415
C 0.0726 1.1527 -1.9745
H -0.7729 1.7129 -2.3730
H 2.1101 -0.8374 -3.5318
H 1.5786 0.1036 0.0818
H 0.8325 1.8735 -1.6379
H -1.7366 -1.2233 1.1764
C 0.8197 -0.5732 -0.3310
H -1.9486 1.3416 0.2071
H -0.7613 -1.4382 2.6144
H 0.7296 -2.0416 -1.8950
H -0.3969 2.1462 0.3252
C 1.7477 -0.3214 -2.6452
H -2.6690 0.8341 2.4789
C -0.7687 -0.9791 1.6243
O 0.5894 0.3889 -3.0458

C[C@H]1CC[C@@H]2CCOC[C@H]2C1, C10H18O:

Vibrational wavenumbers, cm⁻¹: 97, 133, 209, 227, 236, 259, 336, 343, 352, 382, 410, 439, 487, 502, 560, 633, 776, 818, 854, 874, 902, 922, 957, 965, 989, 1008, 1030, 1034, 1062, 1086, 1094, 1132, 1145, 1160, 1171, 1200, 1206, 1220, 1247, 1276, 1290, 1294, 1314, 1331, 1339, 1346, 1353, 1376, 1385, 1385, 1402, 1406, 1409, 1414, 1424, 1480, 1485, 1492, 1498, 1501, 1505, 1506, 1510, 2961, 2969, 2974, 2994, 2998, 3005, 3010, 3014, 3025, 3026, 3050, 3062, 3066, 3075, 3093, 3098, 3106, 3106
Zero-point energy: 168.4 kcal/mol
Entropy at 298.15 K (vibrations below 60 cm^-1 counted as 60): 402.9 J/(mol K)
Rotational constants (GHz): 2.293, 0.728, 0.584

29
C[C@H]1CC[C@@H]2CCOC[C@H]2C1
C -0.1516 0.6772 -2.1914
H -2.6205 1.1876 -0.1044
C -1.5119 2.4298 -1.4524
H 0.7356 1.3266 -2.1573
C 0.5290 -0.7181 1.8641
H 1.8384 -0.3037 -0.5508
H -0.0412 -0.0067 -3.0321
H -1.1543 -0.7300 -0.9583
H 2.2490 -3.2381 0.2092
H -0.0480 -2.3676 0.6376
C 0.9479 -0.9422 -0.5965
H 2.9281 -1.8852 1.1141
C -1.7096 1.7921 -0.0875
C -0.6811 0.1651 1.5787
C -0.5203 0.9066 0.2592
H -0.8333 0.8772 2.3931
C -0.2740 -0.0800 -0.8807
H -0.6520 3.1130 -1.4211
H 0.3857 -1.2712 2.7949
C 0.8134 -1.6953 0.7251
H 1.9429 -3.0908 1.9418
H -2.3882 2.9973 -1.7582
C 2.0522 -2.5291 1.0138
H 0.3709 1.5463 0.3336
O -1.3018 1.4571 -2.4607
H -1.5829 -0.4538 1.5263
H 1.4119 -0.0850 2.0073
H -1.8442 2.5721 0.6659
H 1.1098 -1.6512 -1.4135

C[C@H]1CC[C@@H]2CCOC[C@@H]2C1, C10H18O:

Vibrational wavenumbers, cm⁻¹: 106, 145, 188, 235, 248, 274, 311, 337, 354, 380, 422, 463, 485, 547, 614, 657, 770, 820, 841, 854, 883, 917, 956, 971, 980, 994, 1024, 1036, 1059, 1075, 1080, 1109, 1118, 1151, 1173, 1187, 1209, 1240, 1256, 1274, 1287, 1306, 1328, 1333, 1340, 1342, 1360, 1374, 1384, 1390, 1405, 1407, 1411, 1418, 1432, 1480, 1483, 1492, 1498, 1505, 1506, 1508, 1517, 2988, 2988, 3002, 3003, 3005, 3015, 3025, 3027, 3029, 3033, 3050, 3062, 3073, 3079, 3092, 3099, 3107, 3108
Zero-point energy: 168.7 kcal/mol
Entropy at 298.15 K (vibrations below 60 cm^-1 counted as 60): 400.2 J/(mol K)
Rotational constants (GHz): 2.189, 0.780, 0.665

29
C[C@H]1CC[C@@H]2CCOC[C@@H]2C1
H 0.0039 1.6011 -1.9927
C 1.4612 -0.7838 1.0407
C -1.3926 -1.1267 -0.3632
H -0.4246 2.0060 0.3592
H -2.1372 0.7520 -1.0726
H 1.4698 -1.3202 0.0836
H 0.7762 0.0676 -1.6553
C 2.8270 0.8852 0.1505
H 1.8431 2.6198 -0.6489
C 0.3329 1.2576 0.1023
C -1.3453 0.0434 -1.3403
H -1.8810 0.0270 1.3652
C 0.2496 0.1345 1.1457
H 3.7954 1.3547 0.3097
H -3.5346 -1.1142 -0.1038
H 1.7944 2.4812 1.1083
C -2.7487 -1.8153 -0.3915
O 2.6742 -0.0674 1.1878
H 2.8563 0.3687 -0.8171
C 1.7113 1.9167 0.1774
H -0.6317 -1.8531 -0.6684
H -2.9820 -2.1888 -1.3886
H 1.4437 -1.5239 1.8401
H -1.5631 -0.3065 -2.3517
C -1.0673 -0.6332 1.0455
H 0.3075 0.5960 2.1364
C 0.0021 0.7539 -1.3029
H -1.0597 -1.4761 1.7428
H -2.7810 -2.6561 0.3018

C(=N/c1nccnn1)/c1cccc2ncsc12, C11H7N5S:

Vibrational wavenumbers, cm⁻¹: 21, 39, 55, 101, 117, 175, 208, 230, 305, 362, 384, 410, 470, 501, 515, 542, 565, 595, 611, 634, 653, 679, 736, 757, 790, 816, 836, 848, 852, 867, 895, 936, 958, 997, 1001, 1010, 1024, 1064, 1070, 1106, 1124, 1169, 1187, 1246, 1285, 1305, 1326, 1346, 1372, 1408, 1428, 1454, 1505, 1513, 1566, 1592, 1606, 1632, 1715, 3106, 3180, 3193, 3205, 3214, 3216, 3223
Zero-point energy: 105.6 kcal/mol
Entropy at 298.15 K (vibrations below 60 cm^-1 counted as 60): 477.0 J/(mol K)
Rotational constants (GHz): 1.000, 0.269, 0.242

24
C(=N/c1nccnn1)/c1cccc2ncsc12
N 1.2302 -3.4828 -1.5051
N -0.2890 -2.1201 1.3809
C 0.1643 0.2852 1.0239
C 1.5537 1.4605 -0.5898
S -1.7819 1.8395 2.3647
H -0.4893 -0.7496 2.8296
H 2.3647 1.4253 -1.3025
C 0.8983 2.6551 -0.3522
C -1.7357 3.4970 1.8380
H 1.7447 -0.6223 -0.0954
N 1.0388 -3.0956 -0.2492
C -0.4835 1.5031 1.2744
H 1.1684 3.5652 -0.8671
C 0.2872 -3.2207 -2.4026
C -0.1317 2.6792 0.5917
H -2.4246 4.2102 2.2644
C -0.0891 -2.4392 0.0375
C -0.8778 -2.5435 -2.0515
C 1.1927 0.2889 0.0876
C -0.2230 -0.9162 1.7871
N -0.8645 3.8028 0.9360
H -1.6486 -2.3267 -2.7796
H 0.4770 -3.5601 -3.4098
N -1.0813 -2.1353 -0.8110

CC(C)c1ccc(CN)cc1, C10H15N:

Vibrational wavenumbers, cm⁻¹: 32, 45, 74, 158, 183, 234, 242, 265, 278, 309, 362, 412, 424, 474, 534, 586, 650, 701, 762, 813, 851, 852, 884, 915, 926, 932, 966, 973, 984, 1038, 1073, 1096, 1118, 1140, 1155, 1178, 1201, 1238, 1247, 1313, 1340, 1351, 1372, 1378, 1394, 1402, 1421, 1455, 1492, 1497, 1498, 1509, 1514, 1552, 1621, 1662, 1667, 3031, 3032, 3035, 3052, 3099, 3104, 3109, 3115, 3118, 3158, 3159, 3176, 3179, 3488, 3571
Zero-point energy: 144.6 kcal/mol
Entropy at 298.15 K (vibrations below 60 cm^-1 counted as 60): 439.8 J/(mol K)
Rotational constants (GHz): 2.856, 0.530, 0.517

26
CC(C)c1ccc(CN)cc1
C -0.4080 -0.6369 0.6768
N 3.9632 -1.5593 -0.2633
H -3.2842 0.1814 -0.8913
C -1.8678 1.3861 0.2338
H 1.8869 0.2286 -2.2916
H 3.7946 -1.5731 0.7352
C -1.7449 2.0044 1.6251
H -1.8674 2.1971 -0.4987
H 4.1621 -0.5937 -0.4948
H -0.0409 1.6681 -1.7608
C 2.7495 -1.9852 -0.9667
C 1.5285 -1.1471 -0.6872
H -1.7563 1.2295 2.3928
H -1.0509 -0.8982 1.5075
H -3.2466 -0.1754 0.8346
H -0.8159 2.5639 1.7272
C -0.6850 0.5014 -0.0838
H 0.8705 -2.3295 0.9782
H -2.5785 2.6796 1.8196
C 0.6799 -1.4472 0.3788
H -4.0322 1.2944 0.2619
C 1.2489 -0.0170 -1.4510
H 2.5558 -3.0224 -0.6932
C -3.1864 0.6267 0.0978
C 0.1597 0.7955 -1.1517
H 2.9653 -1.9717 -2.0353